## Proton affinities, calculated (gas phase, 298.15 K, from a machine-learned potential, ±2 kJ/mol)

### NC(CF)C(=O)O

| ion formed | atom | proton affinity (kJ/mol) |
| --- | --- | --- |
| [NH3+]C(CF)C(=O)O | N | 887.2 |
| NC(CF)C(O)=[OH+] | O | 826.3 |

### O=C(O)C(CF)C(=O)O

| ion formed | atom | proton affinity (kJ/mol) |
| --- | --- | --- |
| O=C(O)C(CF)C(O)=[OH+] | O | 830.7 |

### O=C(O)C(CO)C(=O)O

| ion formed | atom | proton affinity (kJ/mol) |
| --- | --- | --- |
| O=C(O)C(CO)C(O)=[OH+] | O | 849.7 |

### O=C(O)CCC(F)(F)F

| ion formed | atom | proton affinity (kJ/mol) |
| --- | --- | --- |
| OC(=[OH+])CCC(F)(F)F | O | 783.4 |

### O=C(O)CCCC(=O)O

| ion formed | atom | proton affinity (kJ/mol) |
| --- | --- | --- |
| O=C(O)CCCC(O)=[OH+] | O | 875.2 |

### O=CCC(Cl)C(=O)O

| ion formed | atom | proton affinity (kJ/mol) |
| --- | --- | --- |
| O=CCC(Cl)C(O)=[OH+] | O | 828.9 |

### C#CC(C)C=O

| ion formed | atom | proton affinity (kJ/mol) |
| --- | --- | --- |
| C#CC(C)C=[OH+] | O | 794.3 |

### C#CC(C=O)CC(=O)O

| ion formed | atom | proton affinity (kJ/mol) |
| --- | --- | --- |
| C#CC(C=O)CC(O)=[OH+] | O | 841.8 |